Tautomers (computed, isolated molecules, 298.15 K, from a machine-learned potential, ±0.5 kcal/mol)

| tautomer A | tautomer B | ΔH (A to B) (kcal/mol) | ΔG (A to B) (kcal/mol) |
| --- | --- | --- | --- |
| NCC=C(O)Nc1ccccc1 | NCCC(=O)Nc1ccccc1 | -22.3 | -22.6 |
| NCCC(O)=Nc1ccccc1 | NCCC(=O)Nc1ccccc1 | -12.1 | -12.3 |